## Bonds broken and formed, computed (isolated molecules, 298.15 K, bond dissociation enthalpies in kcal/mol, machine-learned potential, ±0.5 kcal/mol)

O=C1C=CC=CC1CF + chloromethane (CCl) → CCF + O=C1C=CC=CC1Cl; broken C-C in O=C1C=CC=CC1CF 60.0, C-Cl in chloromethane (CCl) 83.6; formed C-C in CCF 92.8, C-Cl in O=C1C=CC=CC1Cl 49.1; ΔH 143.6 - 141.9 = 1.7 kcal/mol